## Calculated conformers (gas phase, atoms numbered as in the SMILES, hydrogens last, from a machine-learned potential, ±0.004 eV)

### O=C[C@H](O)Cc1ccc(Cl)cc1

conformer: shape | energy above the lowest (eV)
1: O1-C2-C3-O4 -2°; C2-C3-O4-H15 1°; C2-C3-C5-C6 56°; C3-C5-C6-C7 -102°; hydrogen bond O4-H···O1 2.04 Å | 0.000
2: O1-C2-C3-O4 0°; C2-C3-O4-H15 2°; C2-C3-C5-C6 -65°; C3-C5-C6-C7 -73°; hydrogen bond O4-H···O1 2.03 Å | 0.011
3: O1-C2-C3-O4 0°; C2-C3-O4-H15 2°; C2-C3-C5-C6 -171°; C3-C5-C6-C7 -72°; hydrogen bond O4-H···O1 2.04 Å | 0.023
4: O1-C2-C3-O4 161°; C2-C3-O4-H15 -78°; C2-C3-C5-C6 71°; C3-C5-C6-C7 -89° | 0.073

### O=C1O[C@H](C(F)(F)F)C[C@@H]1F

conformer: shape; energy above the lowest (eV)
1: O3-C4-C5-F6 61°; 0.000
2: O3-C4-C5-F6 -62°; 0.025

### CO[C@H]1C[C@H](Cl)OC1=O

1: C1-O2-C3-C4 166°; 0.000
2: C1-O2-C3-C4 177°; 0.057
3: C1-O2-C3-C4 76°; 0.086
4: C1-O2-C3-C4 -63°; 0.091
5: C1-O2-C3-C4 85°; 0.164

### CO[C@H]1C[C@@H](Cl)OC1=O

1: C1-O2-C3-C4 175°; 0.000
2: C1-O2-C3-C4 168°; 0.022
3: C1-O2-C3-C4 81°; 0.087
4: C1-O2-C3-C4 -67°; 0.099
5: C1-O2-C3-C4 75°; 0.107

### C(=N/c1nnon1)/[C@]12CCN[C@H]1SC[C@H]1CCCC[C@H]12

conformer: shape | energy above the lowest (eV)
1: C1-N2-C3-N4 -120°; N2-C1-C8-C9 -81° | 0.000
2: C1-N2-C3-N4 115°; N2-C1-C8-C9 -172° | 0.050
3: C1-N2-C3-N4 120°; N2-C1-C8-C9 -51° | 0.114
4: C1-N2-C3-N4 -63°; N2-C1-C8-C9 -44° | 0.139
5: C1-N2-C3-N4 105°; N2-C1-C8-C9 175° | 0.167

### C(=N/c1nnon1)/[C@]12CCN[C@H]1SC[C@H]1CCCC[C@@H]12

1: C1-N2-C3-N4 125°; N2-C1-C8-C9 -47° | 0.000
2: C1-N2-C3-N4 -86°; N2-C1-C8-C9 -14° | 0.003
3: C1-N2-C3-N4 -57°; N2-C1-C8-C9 -44° | 0.027
4: C1-N2-C3-N4 -77°; N2-C1-C8-C9 -179° | 0.040